Relaxed molecules, calculated positions (bohr). Atoms in the order of the SMILES, hydrogens last

**C=C[C@](O)(C#N)C[N+](=O)[O-]**

{"atoms": ["C", "C", "C", "O", "C", "N", "C", "N", "O", "O", "H", "H", "H", "H", "H", "H"],
 "positions": [[-3.963, 1.551, -2.287], [-1.523, 0.964, -2.324], [0.044, 0.724, 0.05], [-1.391, 1.493, 2.129], [2.342, 2.316, -0.244], [4.159, 3.497, -0.511], [0.856, -2.05, 0.258], [2.684, -2.513, 2.368], [2.456, -1.231, 4.289], [4.238, -4.171, 2.063], [-5.012, 1.688, -4.032], [-4.932, 1.919, -0.532], [-0.523, 0.623, -4.075], [-0.405, 1.102, 3.614], [1.778, -2.721, -1.444], [-0.806, -3.186, 0.68]]}

**C=C[C@H](OC(=O)CCC#N)Oc1ccccc1**

{"atoms": ["C", "C", "C", "O", "C", "O", "C", "C", "C", "N", "O", "C", "C", "C", "C", "C", "C", "H", "H", "H", "H", "H", "H", "H", "H", "H", "H", "H", "H", "H"],
 "positions": [[-4.782, -5.76, -0.977], [-3.993, -4.546, 1.074], [-2.259, -2.319, 1.043], [-1.228, -1.911, -1.434], [-2.054, 0.116, -2.713], [-3.781, 1.448, -2.067], [-0.518, 0.518, -5.08], [-0.71, 3.253, -5.975], [0.4, 4.991, -4.131], [1.302, 6.305, -2.638], [-0.256, -2.855, 2.656], [1.392, -0.927, 3.247], [1.101, 1.574, 2.496], [2.921, 3.342, 3.203], [4.989, 2.638, 4.653], [5.245, 0.128, 5.404], [3.461, -1.656, 4.701], [-6.065, -7.338, -0.824], [-4.159, -5.218, -2.843], [-4.609, -5.106, 2.941], [-3.25, -0.604, 1.607], [-1.255, -0.74, -6.537], [1.43, -0.027, -4.717], [-2.68, 3.775, -6.243], [0.275, 3.483, -7.766], [-0.49, 2.197, 1.383], [2.704, 5.273, 2.573], [6.393, 4.022, 5.183], [6.846, -0.447, 6.536], [3.632, -3.614, 5.25]]}